**Enthalpies of isomers of C13H18F2N4O3S (computed, isolated molecules, 298.15 K, ±1.4 kJ/mol)**

{"isomer": "CN(C)[C@@]1(O)C[C@@H]2c3nncnc3C[C@H]2[C@H]1C(F)(F)S(C)(=O)=O", "delta_h_relative_to_the_lowest_isomer_listed_kj_per_mol": 72.4}
{"isomer": "CN(C)[C@@]1(O)C[C@@H]2c3nncnc3C[C@H]2[C@@H]1C(F)(F)S(C)(=O)=O", "delta_h_relative_to_the_lowest_isomer_listed_kj_per_mol": 43.8}
{"isomer": "CN(C)[C@@]1(O)C[C@@H]2c3nncnc3C[C@@H]2[C@@H]1C(F)(F)S(C)(=O)=O", "delta_h_relative_to_the_lowest_isomer_listed_kj_per_mol": 5.0}
{"isomer": "CN(C)[C@@]1(O)C[C@@H]2c3nncnc3C[C@@H]2[C@H]1C(F)(F)S(C)(=O)=O", "delta_h_relative_to_the_lowest_isomer_listed_kj_per_mol": 0.0}